# Bond dissociation enthalpy by substituent (computed, isolated molecules, 298.15 K, from a machine-learned potential, ±0.5 kcal/mol)

| substituent | molecule | product | bond dissociation enthalpy (kcal/mol) |
| --- | --- | --- | --- |
| cyclopropyl | N#Cc1cccc(C2CC2)n1 | N#Cc1cc[c]c(C2CC2)n1 + [H] | 113.6 |
| H | N#Cc1ccccn1 | N#Cc1cc[c]cn1 + [H] | 113.9 |
| methoxy | COc1cccc(C#N)n1 | COc1[c]ccc(C#N)n1 + [H] | 115.2 |
| methoxycarbonyl | COC(=O)c1cccc(C#N)n1 | COC(=O)c1[c]ccc(C#N)n1 + [H] | 115.6 |
| fluoro | N#Cc1cccc(F)n1 | N#Cc1cc[c]c(F)n1 + [H] | 115.7 |

| substituent | molecule | product | bond dissociation enthalpy (kcal/mol) |
| --- | --- | --- | --- |
| acetoxy | COCC(N)COC(C)=O | [CH2]OC + CC(=O)OC[CH]N | 77.9 |
| amino | COCC(N)CN | [CH2]OC + N[CH]CN | 79.5 |
| acetamido | COCC(N)CNC(C)=O | [CH2]OC + CC(=O)NC[CH]N | 80.2 |
| hydroxymethyl | COCC(N)CCO | [CH2]OC + N[CH]CCO | 82.1 |
| hydroxy | COCC(N)CO | [CH2]OC + N[CH]CO | 82.2 |